Bond strengths, calculated (gas phase, 298.15 K, ±0.4 kcal/mol)

ClCNCBr:

| bond | radicals formed | bond dissociation enthalpy (kcal/mol) |
| --- | --- | --- |
| C-Br | [CH2]NCCl + [Br] | 64.9 |
| C-Cl | [Cl] + [CH2]NCBr | 77.9 |
| C-N | [CH2]Cl + [NH]CBr | 85.9 |
| C-N | [NH]CCl + [CH2]Br | 86.7 |
| C-H | Cl[CH]NCBr + [H] | 93.9 |
| C-H | ClCN[CH]Br + [H] | 95.2 |
| N-H | ClC[N]CBr + [H] | 99.6 |

ClCNCC1CC1:

| bond | radicals formed | bond dissociation enthalpy (kcal/mol) |
| --- | --- | --- |
| C-Cl | [Cl] + [CH2]NCC1CC1 | 82.2 |
| C-N | [NH]CCl + [CH2]C1CC1 | 85.1 |
| C-N | [CH2]Cl + [NH]CC1CC1 | 86.9 |
| C-H | ClCN[CH]C1CC1 + [H] | 93.2 |
| C-C | [CH2]NCCl + [CH]1CC1 | 93.8 |
| C-H | Cl[CH]NCC1CC1 + [H] | 96.5 |
| N-H | ClC[N]CC1CC1 + [H] | 100.6 |
| C-H | ClCNC[C]1CC1 + [H] | 107.5 |
| C-H | ClCNCC1[CH]C1 + [H] | 109.1 |

ClCNCCl:

| bond | radicals formed | bond dissociation enthalpy (kcal/mol) |
| --- | --- | --- |
| C-Cl | [Cl] + [CH2]NCCl | 78.4 |
| C-N | [CH2]Cl + [NH]CCl | 85.2 |
| C-H | Cl[CH]NCCl + [H] | 94.1 |
| N-H | ClC[N]CCl + [H] | 100.7 |

FCNCC(F)(F)F:

| bond | radicals formed | bond dissociation enthalpy (kcal/mol) |
| --- | --- | --- |
| C-N | [NH]CF + [CH2]C(F)(F)F | 87.2 |
| C-N | [CH2]F + [NH]CC(F)(F)F | 92.9 |
| C-C | [CH2]NCF + F[C](F)F | 93.7 |
| C-H | FCN[CH]C(F)(F)F + [H] | 94.1 |
| C-H | F[CH]NCC(F)(F)F + [H] | 99.6 |
| N-H | FC[N]CC(F)(F)F + [H] | 100.2 |
| C-F | [F] + [CH2]NCC(F)(F)F | 112.4 |
| C-F | FCNC[C](F)F + [F] | 127.9 |

FCNCC1CC1:

| bond | radicals formed | bond dissociation enthalpy (kcal/mol) |
| --- | --- | --- |
| C-N | [NH]CF + [CH2]C1CC1 | 83.8 |
| C-N | [CH2]F + [NH]CC1CC1 | 92.4 |
| C-C | [CH2]NCF + [CH]1CC1 | 93.6 |
| C-H | FCN[CH]C1CC1 + [H] | 93.7 |
| C-H | F[CH]NCC1CC1 + [H] | 99.4 |
| N-H | FC[N]CC1CC1 + [H] | 100.7 |
| C-H | FCNC[C]1CC1 + [H] | 107.5 |
| C-H | FCNCC1[CH]C1 + [H] | 109.1 |
| C-F | [F] + [CH2]NCC1CC1 | 112.5 |

FCNCF:

| bond | radicals formed | bond dissociation enthalpy (kcal/mol) |
| --- | --- | --- |
| C-N | [CH2]F + [NH]CF | 92.6 |
| C-H | F[CH]NCF + [H] | 100.1 |
| N-H | FC[N]CF + [H] | 102.3 |
| C-F | [F] + [CH2]NCF | 111.6 |

N#CCNCBr:

| bond | radicals formed | bond dissociation enthalpy (kcal/mol) |
| --- | --- | --- |
| C-Br | [CH2]NCC#N + [Br] | 67.8 |
| C-N | [CH2]C#N + [NH]CBr | 77.5 |
| C-H | N#C[CH]NCBr + [H] | 85.0 |
| C-N | N#CC[NH] + [CH2]Br | 88.3 |
| C-H | N#CCN[CH]Br + [H] | 97.5 |
| N-H | N#CC[N]CBr + [H] | 100.5 |
| C-C | [C]#N + [CH2]NCBr | 111.0 |

N#CCNCC(N)=O:

| bond | radicals formed | bond dissociation enthalpy (kcal/mol) |
| --- | --- | --- |
| C-N | [CH2]C#N + [NH]CC(N)=O | 73.2 |
| C-C | [CH2]NCC#N + N[C]=O | 81.9 |
| C-N | N#CC[NH] + [CH2]C(N)=O | 82.6 |
| C-H | N#C[CH]NCC(N)=O + [H] | 83.1 |
| C-H | N#CCN[CH]C(N)=O + [H] | 84.0 |
| N-H | N#CC[N]CC(N)=O + [H] | 96.4 |
| C-N | N#CCNC[C]=O + [NH2] | 100.2 |
| C-C | [C]#N + [CH2]NCC(N)=O | 111.6 |
| N-H | N#CCNCC([NH])=O + [H] | 114.0 |